## Computed reaction enthalpies from bond strengths (gas phase, 298.15 K, bond dissociation enthalpies in kcal/mol, from a machine-learned potential, ±0.4 kcal/mol)

formic acid (O=CO) + hydrogen fluoride (F) → O=C(O)F + hydrogen ([H][H]): ΔH 9.0 kcal/mol
  broken: C-H in formic acid (O=CO) 98.4, F-H in hydrogen fluoride (F) 136.3
  formed: C-F in O=C(O)F 121.6, H-H in hydrogen ([H][H]) 104.1